**Calculated geometry (isolated molecules, Å, at the energy minimum)**

**CC[C@@]1(Br)CC[C@H](OC(F)(F)F)S[C@@H]1Sc1ccc(O)cc1NO, C14H17BrF3NO3S2**

41
CC[C@@]1(Br)CC[C@H](OC(F)(F)F)S[C@@H]1Sc1ccc(O)cc1NO
H -0.1121 0.6510 0.7633
H 1.1075 2.7801 3.5468
H -0.4107 1.9696 3.1995
H -0.7341 -2.9643 2.3957
H -0.0587 3.8843 -2.4414
H 2.0914 -1.4151 -1.8852
C 0.9847 0.9427 -3.7937
C 0.9181 2.2955 -1.3713
C 1.3675 0.6973 3.0919
H -2.2630 -2.2203 2.8779
C 0.3759 2.8951 -2.4976
C -0.5887 -0.8832 2.9790
C -1.3278 -2.0524 2.3404
H -1.2338 0.0006 2.9453
F -3.1365 -1.8625 -1.4390
H -0.4068 -1.1032 4.0309
S 2.1231 0.2676 0.0385
H -2.2760 -0.8827 0.7968
F -4.3783 -1.9745 0.3041
C 1.5229 0.3454 -2.6585
O -2.3605 -2.9097 0.3702
H 1.3960 0.4257 4.1483
H 0.9927 0.4248 -4.7390
O -0.1012 2.7240 -4.8531
F -3.9434 -3.7626 -0.8173
C -3.4325 -2.6258 -0.3879
H 2.4635 -1.8850 -4.3141
N 2.1819 -0.8858 -2.7446
H 0.9100 2.8222 -0.4265
C -1.6586 -1.7780 0.8936
S -0.1487 -1.5752 -0.0996
O 1.6782 -1.6910 -3.7970
H -0.4749 3.5873 -4.6637
C 0.4119 2.2031 -3.7057
H 2.4004 0.8115 2.7680
C 0.5614 -0.2061 0.8473
C 0.6394 2.0265 2.9159
H 0.7002 2.3790 1.8873
C 0.7453 -0.4879 2.3417
C 1.4757 1.0212 -1.4246
Br 1.9989 -1.9893 2.5774

Rotational constants (GHz): 0.173, 0.142, 0.100

**CC[C@@]1(Br)CC[C@H](OC(F)(F)F)S[C@H]1Sc1ccc(O)cc1NO, C14H17BrF3NO3S2**

41
CC[C@@]1(Br)CC[C@H](OC(F)(F)F)S[C@H]1Sc1ccc(O)cc1NO
N -0.0891 -3.4921 -1.2399
O -2.4974 -4.5161 2.7499
C 2.5938 1.7155 -3.0981
C -1.2983 -3.9916 0.8095
H -2.8829 -0.4716 0.7121
C -2.2073 -3.6023 1.7837
C -0.0758 0.5071 -0.4844
C -2.4448 -1.4599 0.7463
H -0.5332 4.0396 0.6039
C 2.0341 1.8078 -0.1206
H 0.8667 0.4309 -3.0946
H 1.9523 3.8228 0.6128
C -2.7896 -2.3379 1.7627
C -0.8794 2.5355 2.7766
H -3.1213 -4.1284 3.3673
H 0.0273 0.0648 0.5058
F -1.8149 3.4584 2.5414
H 2.4778 1.9188 -4.1611
H 1.2487 3.6349 -0.9928
F -1.4682 1.3419 2.6902
O 0.8134 -4.5089 -0.8300
H 0.6486 -5.2099 -1.4647
H 0.4744 -2.7061 -1.5471
H 2.0999 1.3601 0.8712
F -0.4548 2.6798 4.0229
S -1.1255 1.9912 -0.3545
C -0.0374 3.0700 0.5951
C -1.5184 -1.8183 -0.2293
C 1.3105 0.8317 -1.0501
H -3.4999 -2.0453 2.5247
C 1.3466 3.1663 -0.0133
H 3.3577 0.9479 -2.9829
C -0.9478 -3.1041 -0.2022
S -1.0543 -0.6633 -1.4842
Br 2.3524 -0.8530 -0.9370
H 0.5330 2.0713 -2.5871
H -0.8520 -4.9717 0.8544
O 0.1812 2.6492 1.9591
C 1.2648 1.2631 -2.5129
H 2.9551 2.6293 -2.6274
H 3.0541 1.9428 -0.4756

Rotational constants (GHz): 0.195, 0.157, 0.103

**CC[C@@]1(Br)CCN[C@@]1(/C=N\O)NCc1c[nH]cn1, C11H18BrN5O**

36
CC[C@@]1(Br)CCN[C@@]1(/C=N\O)NCc1c[nH]cn1
N -2.5637 1.4702 1.0297
H -0.0343 -3.0488 0.2726
H 3.6371 1.7698 -0.3787
C -3.7932 -0.4131 0.9435
H -3.7903 2.4223 2.4848
C -1.7059 -0.2574 -0.5586
C 2.7689 1.8764 0.2686
C -2.6906 0.2243 0.4487
N -4.3553 0.4649 1.8416
O -0.1138 2.2393 -1.2882
C 0.8008 0.3883 -2.1657
H 1.5266 0.6713 1.5577
H 1.9544 2.3022 -0.3110
C 1.7729 -1.9099 0.6710
H 1.0982 -2.0235 -2.1557
H 1.2632 -1.6873 1.6070
H 1.2228 -0.0796 -3.0473
H -4.2128 -1.3819 0.7451
Br 3.5279 -0.8906 -1.3069
H -1.7985 0.3398 -1.4737
N 0.4312 1.5865 -2.4012
H 3.2010 0.1773 1.5104
C 0.8583 -2.7279 -0.2605
C 2.0090 -0.5877 -0.0576
C 0.7049 -0.4787 -0.9200
N 0.4737 -1.8472 -1.3796
H -0.3797 3.0844 -1.6568
H -1.9109 -1.2933 -0.8181
H 3.0221 2.5824 1.0588
H -0.2520 0.7801 0.3572
N -0.3625 -0.1657 0.0147
H -5.1824 0.3119 2.3874
C 2.3812 0.5426 0.8882
H 2.7144 -2.4055 0.8947
C -3.5751 1.5754 1.8567
H 1.3523 -3.6116 -0.6588

Rotational constants (GHz): 0.679, 0.193, 0.179

**CC[C@@]1(Br)CCN[C@]1(/C=N\O)NCc1c[nH]cn1, C11H18BrN5O**

36
CC[C@@]1(Br)CCN[C@]1(/C=N\O)NCc1c[nH]cn1
H 2.0242 1.5252 1.4898
H 0.8061 -0.6390 -2.8793
N -0.6763 -0.9270 -0.4224
O -1.9644 2.6070 0.4250
H 3.3104 -0.2995 -2.9215
C 1.2240 0.5243 -1.1400
C 1.2466 1.9046 0.8289
N 0.0587 1.0298 0.8919
C -1.9124 -1.1277 0.3406
C 1.7087 1.8705 -0.6301
N -0.6849 -1.3687 2.5224
H -0.1350 -2.1063 4.4411
H 3.0620 1.4388 -3.0868
C -1.6802 -1.7885 1.6626
C 2.6246 0.4612 -3.2870
N -1.9761 2.1790 -0.8835
H 1.1966 2.6435 -1.2093
C -0.1674 0.4194 -0.4422
H 2.5394 0.3513 -4.3667
C -1.1778 1.2385 -1.2376
H -2.0121 -3.7682 4.1023
H 2.7804 2.0087 -0.7404
C -2.3520 -2.8438 2.2137
H 0.9955 2.9188 1.1379
Br 2.4048 -0.8495 -0.3130
H 0.0449 -1.5574 -0.0957
C 1.2503 0.3294 -2.6454
H -2.3997 -0.1624 0.4875
H 0.1551 0.2887 1.5815
C -0.7660 -2.1519 3.5709
H -1.3147 0.9405 -2.2685
H -1.2730 2.0594 0.8853
N -1.7626 -3.0598 3.4376
H -2.6046 -1.7440 -0.2353
H 0.5988 1.0948 -3.0713
H -3.1718 -3.4396 1.8570

Rotational constants (GHz): 0.469, 0.266, 0.208

**CC[C@@]1(C#C[C@@]2(N(C)C)C[C@H](Cl)CC[C@]2(O)NC)CCC[C@H](Cl)C1, C19H32Cl2N2O**

56
CC[C@@]1(C#C[C@@]2(N(C)C)C[C@H](Cl)CC[C@]2(O)NC)CCC[C@H](Cl)C1
H 0.6547 2.2674 -4.0370
C 0.9920 -0.9837 0.7408
H 0.1465 0.4786 4.3788
C -0.4192 -0.9638 2.8711
H 2.7494 -0.7210 1.9499
H -2.9047 -0.5688 -3.0181
H 1.0670 1.7653 -2.4050
C 0.1469 3.7060 -2.5204
H 0.1847 -3.1833 -0.6358
C -2.9679 0.8911 -1.4093
Cl 0.9577 3.3357 0.0543
H -0.3298 -4.3238 2.7893
C 0.6178 -0.1378 3.6137
H 1.3107 -4.5372 3.4276
C -1.5395 1.4711 -1.4520
H -2.4176 3.4138 -1.4072
H -0.6086 4.7947 -0.8247
C 0.9349 -2.5889 -1.1417
H 0.6226 1.4460 2.1612
C 1.3202 0.7341 2.6004
C 1.9847 -0.0818 1.5085
Cl 2.5740 1.7441 3.3975
C -0.3663 3.7688 -1.0914
H 2.4553 0.6092 0.8134
C 0.3068 2.2719 -3.0039
H -0.5881 4.2187 -3.1500
C -0.6607 0.6152 -0.6434
H -3.6140 1.5634 -1.9797
H 1.5904 -3.2486 -1.7074
C 0.5347 -3.8066 3.2113
C 0.0508 -0.1226 -0.0024
H -1.8648 2.8723 0.1735
H -1.7693 2.0127 -3.5153
H 0.4328 -1.9127 -1.8480
C 2.7998 -1.1555 -0.9173
H -0.8979 0.5008 -3.2738
H 0.2396 -3.3580 4.1593
N 1.7596 -1.8617 -0.1753
H 1.6282 -3.2050 1.5687
N 1.0970 -2.7973 2.3267
C -1.0119 1.5172 -2.8975
H -1.1501 -0.3006 2.4001
H 3.5795 -0.7862 -0.2593
H 1.0825 4.2582 -2.5959
C -1.6018 2.9028 -0.8842
H -0.9736 -1.6095 3.5504
H 2.4006 -0.3170 -1.5066
H 3.2552 -1.8641 -1.6055
C 0.1865 -1.8470 1.7787
H 1.3448 -0.7908 4.0976
H -2.4078 -1.2044 -1.4539
H -1.4764 -1.8550 0.7524
O -0.9093 -2.5281 1.1431
H -4.1132 -0.8978 -1.7854
C -3.1031 -0.5257 -1.9483
H -3.3124 0.9254 -0.3728

Rotational constants (GHz): 0.266, 0.169, 0.133